**Geometry of CC(=O)C[C@@H]1N[C@H]1CC#N, C7H10N2O, calculated (gas phase, Å, at the energy minimum)**

Rotational constants (GHz): 2.834, 0.687, 0.639

20
C7H10N2O
H -0.6025 0.8033 1.1393
C -0.5406 -1.8132 -0.1137
N 0.8156 2.9952 2.5476
C -1.2967 -3.0288 -0.5800
C -0.3925 0.6812 0.0834
H -0.9080 -0.4111 -1.6689
H -0.3416 2.7193 -0.0939
C 0.9304 1.1357 -0.3651
H -2.1498 -0.4427 -0.4447
H 1.3764 0.6300 -1.2122
H 2.6750 2.2991 0.1183
H -0.7470 -3.9297 -0.3274
C 1.9599 1.6461 0.6192
H -2.2734 -3.0503 -0.0949
C 1.3484 2.3966 1.7141
H 2.5102 0.8023 1.0362
O 0.4370 -1.8964 0.5976
H -1.4727 -2.9804 -1.6543
N -0.2611 1.9177 -0.7121
C -1.0671 -0.4739 -0.5888